# Tautomers (calculated, gas phase, 298.15 K, machine-learned potential, ±1.7 kJ/mol)

tautomer A: tautomer B, ΔH (A to B) (kJ/mol), ΔG (A to B) (kJ/mol)
- CONc1ccncn1: CON=c1cc[nH]cn1, 35, 34
- CONc1ccncn1: CON=c1ccnc[nH]1, 8, 8